## Computed vibrations (isolated molecules, harmonic)

### O=C[C@@H]1CCO[C@@H]2C[C@@H]3OCC[C@@H]3CC[C@@H]12, C13H20O3

Frequencies (harmonic, cm-1): 26, 54, 60, 101, 155, 187, 215, 244, 252, 278, 297, 327, 349, 361, 369, 432, 458, 492, 522, 553, 590, 602, 628, 678, 748, 832, 871, 884, 900, 917, 933, 961, 973, 983, 986, 1013, 1040, 1046, 1051, 1066, 1091, 1109, 1112, 1129, 1133, 1159, 1164, 1176, 1190, 1197, 1212, 1234, 1242, 1257, 1263, 1279, 1294, 1299, 1310, 1327, 1338, 1342, 1354, 1370, 1371, 1384, 1386, 1390, 1398, 1401, 1410, 1415, 1420, 1430, 1484, 1487, 1489, 1494, 1507, 1509, 1524, 1779, 2890, 2931, 2969, 2982, 2990, 2998, 3011, 3024, 3034, 3036, 3047, 3054, 3057, 3060, 3069, 3090, 3109, 3110, 3114, 3125
Zero-point energy: 8.679 eV
Entropy at 298.15 K (vibrations below 60 cm^-1 counted as 60): 492.8 J/(mol K)
Rotational constants (GHz): 1.029, 0.321, 0.255

### O=C[C@@H]1CCO[C@@H]2C[C@@H]3OCC[C@@H]3CC[C@H]12, C13H20O3

Frequencies (harmonic, cm-1): 35, 72, 86, 101, 153, 176, 199, 220, 241, 278, 305, 321, 344, 366, 403, 433, 490, 523, 566, 594, 626, 653, 708, 723, 740, 818, 832, 846, 879, 892, 927, 949, 958, 966, 980, 997, 1019, 1022, 1035, 1053, 1074, 1093, 1108, 1125, 1130, 1143, 1151, 1164, 1199, 1206, 1211, 1225, 1247, 1252, 1265, 1287, 1299, 1300, 1308, 1322, 1331, 1338, 1345, 1362, 1371, 1380, 1388, 1390, 1399, 1405, 1408, 1416, 1424, 1430, 1485, 1490, 1493, 1496, 1508, 1527, 1530, 1778, 2895, 2942, 2979, 2981, 2994, 3018, 3025, 3036, 3045, 3052, 3062, 3064, 3070, 3082, 3096, 3108, 3112, 3115, 3118, 3123
Zero-point energy: 8.695 eV
Entropy at 298.15 K (vibrations below 60 cm^-1 counted as 60): 487.2 J/(mol K)
Rotational constants (GHz): 1.065, 0.339, 0.287

### O=C[C@@H]1CCO[C@@H]2C[C@H]3OCC[C@H]3CC[C@@H]12, C13H20O3

Frequencies (harmonic, cm-1): 40, 56, 73, 97, 154, 173, 218, 241, 262, 289, 295, 345, 357, 362, 398, 418, 436, 487, 508, 579, 600, 619, 662, 714, 753, 816, 876, 876, 887, 895, 919, 925, 966, 980, 991, 1014, 1028, 1040, 1056, 1063, 1067, 1100, 1127, 1130, 1140, 1150, 1166, 1170, 1193, 1196, 1216, 1234, 1247, 1257, 1262, 1286, 1295, 1311, 1318, 1327, 1334, 1350, 1360, 1366, 1382, 1384, 1389, 1394, 1398, 1409, 1414, 1417, 1423, 1430, 1484, 1484, 1489, 1499, 1502, 1508, 1524, 1779, 2883, 2966, 2986, 2987, 2995, 3002, 3021, 3024, 3030, 3045, 3050, 3054, 3061, 3064, 3067, 3087, 3097, 3107, 3113, 3124
Zero-point energy: 8.688 eV
Entropy at 298.15 K (vibrations below 60 cm^-1 counted as 60): 490.0 J/(mol K)
Rotational constants (GHz): 0.871, 0.379, 0.303

### O=C[C@@H]1CCS[C@@H]1CS[C@@H]1CNC[C@@H]2CCCS[C@@H]21, C14H23NOS3

Frequencies (harmonic, cm-1): 18, 40, 43, 58, 80, 104, 122, 145, 153, 177, 187, 208, 229, 260, 271, 288, 292, 322, 338, 347, 372, 393, 424, 466, 502, 528, 535, 541, 610, 694, 698, 711, 722, 737, 774, 790, 802, 806, 837, 842, 868, 890, 918, 921, 945, 947, 971, 980, 986, 1007, 1017, 1029, 1033, 1065, 1084, 1100, 1117, 1120, 1130, 1146, 1164, 1172, 1193, 1199, 1204, 1208, 1229, 1239, 1259, 1270, 1288, 1293, 1303, 1309, 1315, 1320, 1330, 1342, 1357, 1374, 1377, 1382, 1388, 1393, 1397, 1413, 1423, 1458, 1470, 1485, 1489, 1492, 1494, 1496, 1503, 1505, 1763, 2970, 2982, 3002, 3013, 3017, 3025, 3026, 3036, 3046, 3048, 3055, 3064, 3066, 3069, 3085, 3096, 3103, 3104, 3104, 3113, 3117, 3131, 3501
Zero-point energy: 9.783 eV
Entropy at 298.15 K (vibrations below 60 cm^-1 counted as 60): 591.8 J/(mol K)
Rotational constants (GHz): 0.485, 0.189, 0.165

### O=C[C@@H]1CCS[C@@H]1CS[C@@H]1CNC[C@H]2CCCS[C@H]21, C14H23NOS3

Frequencies (harmonic, cm-1): 36, 49, 53, 74, 78, 114, 134, 144, 161, 179, 197, 201, 255, 272, 303, 310, 320, 344, 377, 387, 388, 399, 414, 432, 493, 496, 534, 587, 618, 634, 670, 686, 715, 764, 769, 782, 813, 820, 846, 884, 893, 903, 916, 936, 940, 948, 966, 986, 989, 1020, 1024, 1042, 1062, 1081, 1084, 1091, 1109, 1122, 1143, 1146, 1149, 1180, 1199, 1204, 1208, 1218, 1238, 1240, 1258, 1263, 1272, 1295, 1297, 1301, 1310, 1315, 1326, 1337, 1350, 1358, 1363, 1376, 1378, 1388, 1407, 1422, 1430, 1472, 1478, 1482, 1486, 1487, 1498, 1499, 1504, 1508, 1744, 2935, 2942, 2956, 3019, 3025, 3034, 3036, 3037, 3042, 3047, 3050, 3059, 3059, 3070, 3074, 3075, 3085, 3090, 3102, 3102, 3107, 3126, 3542
Zero-point energy: 9.794 eV
Entropy at 298.15 K (vibrations below 60 cm^-1 counted as 60): 582.9 J/(mol K)
Rotational constants (GHz): 0.557, 0.191, 0.167

### O=C[C@@H]1CCS[C@@H]1CS[C@H]1CNC[C@@H]2CCCS[C@H]21, C14H23NOS3

Frequencies (harmonic, cm-1): 22, 28, 38, 56, 75, 85, 106, 137, 147, 181, 204, 225, 238, 262, 288, 295, 304, 314, 336, 352, 372, 384, 401, 465, 503, 532, 542, 550, 612, 695, 700, 712, 730, 738, 767, 782, 793, 813, 837, 840, 883, 892, 915, 929, 939, 944, 950, 982, 996, 1008, 1029, 1034, 1056, 1065, 1071, 1091, 1111, 1115, 1134, 1143, 1148, 1172, 1190, 1205, 1210, 1223, 1229, 1234, 1256, 1268, 1274, 1292, 1293, 1308, 1310, 1316, 1327, 1328, 1349, 1362, 1369, 1384, 1388, 1390, 1395, 1402, 1423, 1462, 1470, 1479, 1485, 1489, 1492, 1494, 1498, 1505, 1766, 2959, 2982, 3002, 3008, 3020, 3024, 3028, 3031, 3036, 3050, 3061, 3064, 3066, 3069, 3078, 3081, 3082, 3096, 3107, 3114, 3126, 3131, 3508
Zero-point energy: 9.773 eV
Entropy at 298.15 K (vibrations below 60 cm^-1 counted as 60): 594.5 J/(mol K)
Rotational constants (GHz): 0.527, 0.165, 0.141